# Deprotonation enthalpies (calculated, isolated molecules, 298.15 K, ±2 kJ/mol)

## COP(OC)OCC#N

| ion formed | atom | deprotonation enthalpy (kJ/mol) |
| --- | --- | --- |
| COP(OC)O[CH-]C#N | C | 1515 |

## COP(OC)OCC=O

| ion formed | atom | deprotonation enthalpy (kJ/mol) |
| --- | --- | --- |
| COP(OC)O[CH-]C=O | C | 1481 |